Geometry (computed, gas phase, Å, at the energy minimum)

25
C12H10FNO
C 1.211 -0.241 1.346
H 2.003 0.661 -1.821
C 1.305 -0.321 -0.046
C 1.726 0.849 2.028
H 2.925 2.613 -0.614
C -3.803 -1.232 -0.470
H 0.952 -1.454 -1.826
H -3.379 0.450 -1.786
N 3.308 3.931 2.577
C 2.344 1.881 1.317
C 2.443 1.813 -0.072
C -2.883 -0.342 -1.239
H -3.612 -1.181 0.600
F -5.106 -0.813 -0.701
H 0.727 -1.040 1.893
C 2.878 3.014 2.016
H 1.084 -2.439 -0.356
O -1.358 -2.318 0.119
H -3.716 -2.272 -0.780
C 1.922 0.715 -0.744
H -0.984 0.267 -1.889
H 1.654 0.909 3.104
C -1.548 -0.444 -1.300
C -0.801 -1.501 -0.592
C 0.707 -1.504 -0.765

Structure: N#Cc1ccc(CC(=O)/C=C\CF)cc1

49
C12H29N5O2Si
H -2.887 0.214 2.825
H -0.885 -1.275 3.396
H 3.798 0.721 -0.518
H -0.469 2.320 -1.841
C 3.130 0.004 -0.033
C 0.361 -1.940 0.995
C 1.267 2.287 0.561
H -0.331 -0.954 -0.727
H -1.457 0.957 0.258
C -2.432 -0.842 0.737
H 1.553 2.233 1.611
N -2.845 -1.008 -0.540
C -1.077 0.600 2.319
H -3.568 -1.680 -0.722
C 1.291 -1.766 2.194
Si 1.368 0.601 -0.244
N 1.043 -0.508 2.879
C 0.937 -2.981 0.042
H 1.159 -2.637 2.852
H -0.377 0.173 4.260
C -0.350 -0.325 3.291
C 1.150 0.898 -2.103
H 2.330 -1.771 1.859
H 1.966 2.955 0.053
H 3.403 -0.039 1.021
H -3.208 0.796 -2.769
H 1.992 1.534 -2.396
H 3.318 -0.972 -0.478
H 0.276 2.739 0.500
N 0.063 2.174 -3.892
O -2.981 -1.397 1.682
C -0.134 1.576 -2.569
O -2.328 1.001 2.845
H 1.835 -2.609 -0.454
H -0.662 2.859 -4.067
N -2.394 1.268 -3.138
H 0.947 2.662 -3.928
H -2.432 1.223 -4.149
H -0.479 1.508 2.272
H -0.920 -0.091 -3.335
N -1.220 0.598 -2.648
C -1.228 0.083 0.878
H 1.208 -3.892 0.579
C 0.010 -0.630 0.261
H -0.580 -2.349 1.375
H 1.284 -0.036 -2.661
H -2.307 -0.595 -1.292
H 1.649 -0.438 3.684
H 0.212 -3.247 -0.726

Structure: C[C@H]1CNC[C@H](O)[C@H](C(N)=O)[C@H]1[Si](C)(C)C[C@@H](N)NN

23
C9H13P
H -2.534 -0.611 0.524
C 1.881 -2.241 0.025
C 1.144 1.925 1.412
C 0.159 0.011 0.251
H 0.139 -2.570 -2.475
C -1.913 1.506 0.749
C -1.006 0.813 -0.226
C 1.192 3.079 1.767
C 0.082 -1.579 -2.026
H 2.570 -1.544 -0.452
H 2.011 -3.230 -0.414
P 0.128 -1.753 -0.196
H 1.978 -0.034 1.326
H 1.228 4.095 2.074
C 1.134 0.561 1.002
C -2.414 0.315 -0.018
H -2.283 2.483 0.482
H -0.864 -1.129 -2.321
H 0.904 -0.966 -2.399
H 2.120 -2.319 1.085
H -3.130 0.479 -0.809
H -1.696 1.371 1.798
H -0.829 1.337 -1.158

Structure: C#C/C=C(\C1CC1)P(C)C

24
C12H9ClOS
H -0.713 -1.521 -4.022
C -1.824 0.664 1.674
C 1.700 -1.164 0.040
H 1.137 0.008 -2.685
C 0.652 -0.889 -2.342
C 0.471 0.900 0.917
H 1.316 2.853 1.160
O 0.059 -2.597 -1.035
H -2.708 0.062 1.816
C -0.635 -2.701 -2.202
C -1.825 1.998 2.056
H -0.720 3.831 2.182
C 0.435 2.245 1.308
C -0.677 0.121 1.112
C -0.314 -1.686 -3.037
H 1.319 -1.715 0.901
H -1.301 -3.541 -2.278
Cl -3.245 2.679 2.766
C -0.700 2.796 1.876
S 3.007 1.212 -0.067
C 1.694 0.323 0.321
C 0.844 -1.487 -1.140
H -0.699 -0.916 0.812
H 2.728 -1.475 -0.132

Structure: S=C(Cc1ccco1)c1ccc(Cl)cc1

36
C10H22NOPS
C -1.430 -3.630 -3.395
H -0.892 0.235 -1.950
C -1.533 -1.808 -1.501
N 1.445 0.364 2.531
C -0.324 0.384 0.867
C -1.360 -2.175 -2.992
C 2.347 0.986 3.461
C 1.725 0.906 -1.002
H -2.515 -1.488 -1.157
H -1.979 2.929 1.302
H 1.115 1.819 4.698
H -2.048 -1.578 -3.595
H 3.211 0.340 3.588
H -2.435 -4.031 -3.256
H 1.078 1.751 -1.249
H 2.673 1.929 3.013
H -1.175 -2.618 -0.862
H -0.744 -4.224 -2.791
H 0.951 2.025 1.437
H 0.806 -2.201 -2.710
H -1.157 -3.763 -4.443
C -0.439 -0.723 -1.680
C 0.446 1.179 1.909
H -0.989 1.054 0.317
H -0.541 3.898 1.715
H 2.479 1.225 -0.284
H 0.327 -0.890 -3.811
H -0.952 -0.354 1.372
C 0.020 -1.481 -2.951
H 1.077 -0.510 2.881
H 2.240 0.583 -1.907
P 0.779 -0.518 -0.325
S -0.723 1.956 3.128
H -1.968 3.929 2.761
O 1.845 1.193 4.766
C -1.360 3.302 2.114

Structure: CS[C@H](C[P@](C)[C@@H]1C[C@H](C)C1)NCO

15
C3H5N5O2
N -0.679 1.194 1.020
N 1.650 -2.132 1.513
N 1.106 -1.429 -0.478
O -1.432 2.274 0.578
H -1.706 2.685 1.401
N 0.540 -0.619 0.443
C 0.890 -1.076 1.660
H -0.389 -1.143 -2.031
C -0.245 0.491 0.051
H 0.522 0.924 -1.879
H 0.582 -0.620 2.581
O -1.043 -0.436 -2.033
H -1.112 1.527 -1.566
C -0.445 0.685 -1.429
N 1.761 -2.325 0.170

Structure: OC/C(=N\O)n1cnnn1